Conformers (computed, gas phase, atoms numbered as in the SMILES, hydrogens last, ±0.004 eV)

**C/N=C(/Cc1ccc(Cl)cc1)c1ccco1**

conformer	shape	relative energy (eV)
1	N2-C3-C4-C5 -107°; C3-C4-C5-C6 65°; N2-C3-C12-C13 20°	0.000
2	N2-C3-C4-C5 102°; C3-C4-C5-C6 132°; N2-C3-C12-C13 -166°	0.053
3	N2-C3-C4-C5 -103°; C3-C4-C5-C6 -122°; N2-C3-C12-C13 -170°	0.053

**C1CNCCCC(OCn2nnc(OC[C@@H]3CCOCNC3)n2)C1**

conformer	shape	relative energy (eV)
1	C6-C7-O8-C9 152°; C7-O8-C9-N10 -81°; O8-C9-N10-N11 -92°; N12-C13-O14-C15 -5°; C13-O14-C15-C16 -77°	0.000
2	C6-C7-O8-C9 142°; C7-O8-C9-N10 -84°; O8-C9-N10-N11 -95°; N12-C13-O14-C15 3°; C13-O14-C15-C16 174°	0.027
3	C6-C7-O8-C9 106°; C7-O8-C9-N10 -68°; O8-C9-N10-N11 97°; N12-C13-O14-C15 9°; C13-O14-C15-C16 77°	0.035
4	C6-C7-O8-C9 -79°; C7-O8-C9-N10 69°; O8-C9-N10-N11 -109°; N12-C13-O14-C15 17°; C13-O14-C15-C16 70°	0.043
5	C6-C7-O8-C9 -90°; C7-O8-C9-N10 -74°; O8-C9-N10-N11 103°; N12-C13-O14-C15 -171°; C13-O14-C15-C16 75°	0.058